## Geometry and vibrations (calculated, isolated molecules, Å, at the energy minimum)

### C=C[C@H](OC/C=C/CC#N)C(C)C, C11H17NO

30
C=C[C@H](OC/C=C/CC#N)C(C)C
H 2.876 2.096 -1.700
N -5.002 -2.734 1.906
H -1.547 0.173 1.948
H -0.003 2.095 -1.689
H 2.940 -0.779 0.741
C -1.020 -0.979 -0.456
H -2.981 -1.063 3.630
H 0.840 -0.204 -3.538
H -3.970 0.099 2.777
H -1.440 -0.653 -1.414
C 2.005 1.013 -0.020
C -2.269 -0.582 1.666
H 1.354 -0.633 -1.239
C -2.127 -1.227 0.512
C 0.932 0.300 -0.837
H 3.624 0.535 -1.370
H 1.542 1.914 0.393
C -4.297 -1.884 2.246
C 0.432 0.755 -3.246
H 0.046 1.390 -4.031
H -2.845 -1.985 0.217
H 3.232 0.656 1.722
H 1.659 -0.151 1.781
H 3.949 1.905 -0.311
C 3.178 1.417 -0.905
H -0.483 -1.917 -0.647
O -0.132 -0.014 0.057
C 2.481 0.133 1.129
C -3.386 -0.813 2.648
C 0.416 1.135 -1.970

Harmonic vibrations (cm^-1): 22, 34, 58, 72, 84, 109, 119, 192, 198, 206, 237, 240, 249, 313, 318, 359, 360, 403, 416, 456, 500, 590, 689, 730, 742, 862, 870, 918, 934, 949, 964, 967, 976, 996, 998, 1022, 1049, 1058, 1076, 1120, 1163, 1181, 1200, 1217, 1240, 1271, 1287, 1296, 1317, 1336, 1338, 1355, 1366, 1389, 1404, 1422, 1434, 1464, 1475, 1495, 1497, 1509, 1514, 1521, 1692, 1736, 2302, 2965, 2975, 3013, 3025, 3030, 3034, 3050, 3086, 3100, 3106, 3125, 3137, 3138, 3150, 3159, 3194, 3234
Zero-point energy: 162.1 kcal/mol
Entropy at 298.15 K (vibrations below 60 cm^-1 counted as 60): 522.1 J/(mol K)
Rotational constants (GHz): 1.582, 0.308, 0.272

### C=C[C@H](OC/C=C\CC#N)C(C)C, C11H17NO

30
C=C[C@H](OC/C=C\CC#N)C(C)C
H -2.326 2.566 -1.425
H 0.397 -1.641 1.970
C -1.050 3.235 0.933
C -2.071 0.524 -1.083
C -1.837 -0.682 -0.224
C -2.138 2.271 0.745
H 2.754 -0.946 -2.499
H 2.164 -2.684 0.762
C 0.667 0.391 2.427
H 1.017 -1.262 -2.547
O -0.559 -1.244 -0.476
H -2.108 0.327 -2.147
H -1.981 1.453 1.446
H 0.701 0.240 3.497
H 2.609 -0.405 -0.089
C 2.061 -2.466 -0.300
C 1.796 -0.686 -2.050
H -3.073 2.765 1.016
C 0.514 -0.633 1.587
H 1.609 0.372 -2.238
C 1.807 -0.985 -0.556
H -1.952 -0.459 0.839
C 0.512 -0.493 0.093
H -2.553 -1.461 -0.481
H 0.788 1.404 2.065
C -2.189 1.791 -0.681
H 0.393 0.568 -0.161
H 1.243 -3.066 -0.696
N -0.177 3.980 1.066
H 2.981 -2.777 -0.793

Harmonic vibrations (cm^-1): 18, 46, 57, 68, 90, 106, 164, 171, 218, 230, 246, 257, 297, 315, 322, 359, 395, 428, 468, 486, 542, 574, 634, 676, 742, 846, 908, 931, 933, 939, 959, 963, 977, 979, 1007, 1012, 1028, 1036, 1103, 1120, 1136, 1158, 1190, 1219, 1241, 1275, 1304, 1310, 1321, 1323, 1356, 1370, 1378, 1391, 1406, 1422, 1443, 1466, 1469, 1495, 1501, 1510, 1511, 1521, 1686, 1715, 2295, 2994, 3034, 3037, 3040, 3042, 3060, 3099, 3108, 3114, 3121, 3121, 3125, 3136, 3158, 3160, 3178, 3231
Zero-point energy: 162.7 kcal/mol
Entropy at 298.15 K (vibrations below 60 cm^-1 counted as 60): 512.6 J/(mol K)
Rotational constants (GHz): 1.074, 0.503, 0.447